**Geometry, calculated (gas phase, Å, at the energy minimum)**

**CC[C@@H]1N[C@@H]1C(F)F, C5H9F2N**

17
CC[C@@H]1N[C@@H]1C(F)F
C 0.1944 1.7824 1.6040
C -0.4966 0.6636 0.8364
C 0.4982 -0.3665 0.3795
N 1.2230 -0.0760 -0.8659
C 0.3211 -1.2324 -0.8052
C -0.8803 -1.1367 -1.6826
F -0.6114 -1.7058 -2.8880
F -1.9096 -1.8419 -1.1379
H -0.5170 2.5436 1.9184
H 0.6865 1.3949 2.4964
H 0.9500 2.2588 0.9806
H -1.2495 0.1802 1.4617
H -1.0123 1.0783 -0.0288
H 1.0794 -0.8143 1.1786
H 2.1850 -0.3854 -0.8118
H 0.7483 -2.2269 -0.7770
H -1.2092 -0.1159 -1.8583

Rotational constants (GHz): 4.020, 1.138, 0.987

**FC(F)(F)c1nnc(C#C[C@@H]2CCCCNCS2)[nH]1, C11H13F3N4S**

32
FC(F)(F)c1nnc(C#C[C@@H]2CCCCNCS2)[nH]1
F 2.1935 1.1303 -6.9949
C 1.1389 1.2899 -6.2164
F 0.8708 2.6026 -6.1240
F 0.0915 0.7189 -6.8137
C 1.3656 0.7308 -4.8490
N 2.0622 -0.3340 -4.5639
N 1.9754 -0.5210 -3.2058
C 1.2213 0.4459 -2.7240
C 0.8650 0.6566 -1.3709
C 0.5269 0.8941 -0.2355
C 0.1185 1.1051 1.1475
C 0.7869 0.0623 2.0579
C 0.2438 0.0489 3.4896
C -0.2557 -1.3234 3.9346
C -1.2033 -2.0282 2.9604
N -2.3488 -1.2768 2.4747
C -2.2623 -0.5506 1.2441
S -1.7037 1.2036 1.2623
N 0.8084 1.2646 -3.7349
H 0.4254 2.1066 1.4576
H 1.8584 0.2641 2.0419
H 0.6649 -0.9116 1.5857
H -0.5788 0.7608 3.5633
H 1.0098 0.3885 4.1865
H -0.7565 -1.2155 4.8997
H 0.5907 -1.9954 4.1029
H -0.6593 -2.3782 2.0825
H -1.5735 -2.9291 3.4544
H -2.8147 -0.7507 3.1988
H -1.6473 -1.1007 0.5324
H -3.2579 -0.4509 0.8126
H 0.2440 2.0925 -3.6565

Rotational constants (GHz): 0.912, 0.107, 0.105